## Bonds broken and formed (calculated, isolated molecules, 298.15 K, bond dissociation enthalpies in kcal/mol, ±0.5 kcal/mol)

O=[N+]([O-])C1C2C(Cl)C21 + Cl (hydrogen chloride) -> O=[N+]([O-])C1C2C1C2(Cl)Cl + [H][H] (hydrogen): ΔH 18.8 kcal/mol
  broken: C-H in O=[N+]([O-])C1C2C(Cl)C21 99.7, Cl-H in Cl (hydrogen chloride) 103.0
  formed: C-Cl in O=[N+]([O-])C1C2C1C2(Cl)Cl 79.8, H-H in [H][H] (hydrogen) 104.1

OCC1C2C(C3CO3)C12 + OO (hydrogen peroxide) -> OC1C2C(C3CO3)C12 + OCO: ΔH -58.7 kcal/mol
  broken: C-C in OCC1C2C(C3CO3)C12 87.5, O-O in OO (hydrogen peroxide) 50.1
  formed: C-O in OC1C2C(C3CO3)C12 97.6, C-O in OCO 98.7